Computed reaction thermochemistry (isolated molecules, 298.15 K, ±3 kJ/mol)

reaction: reaction enthalpy (kJ/mol)
CSC(C)F + chlorine (ClCl) = CSC(C)(F)Cl + hydrogen chloride (Cl): -125.1
C=CC1C=CC(C(=O)OC)C=C1 + hydrogen bromide (Br) = COC(=O)C1C=CC(C(C)Br)C=C1: -86.0
O=P(O)(O)OCC(O)c1ccncc1 + water (O) = phosphoric acid (O=P(O)(O)O) + OCC(O)c1ccncc1: 19.6
CC(=O)OCSC(=O)CO + chlorine (ClCl) = CC(=O)OCSC(=O)C(O)Cl + hydrogen chloride (Cl): -125.6
CCC(C)CCS + methane (C) = CCC(C)CC + methanethiol (CS): 16.3
CC(=O)OC(CC(F)F)=NO + chlorine (ClCl) = CC(=O)OC(CC(F)(F)Cl)=NO + hydrogen chloride (Cl): -119.6